Bond strengths (computed, gas phase, 298.15 K, ±0.02 eV):

C=CC=C(N)C=O

| bond | radicals formed | bond dissociation enthalpy (eV) |
| --- | --- | --- |
| N-H | C=CC=C([NH])C=O + [H] | 3.836 |
| C-H | C=[C]C=C(N)C=O + [H] | 3.971 |
| C-H | C=CC=C(N)[C]=O + [H] | 4.044 |
| C-C | C=CC=[C]N + [CH]=O | 4.249 |
| C-H | C=C[C]=C(N)C=O + [H] | 4.610 |
| C-N | C=CC=[C]C=O + [NH2] | 4.705 |
| C-H | [CH]=CC=C(N)C=O + [H] | 4.783 |
| C-C | [CH]=C + [CH]=C(N)C=O | 5.180 |

C#CN1CC(C)CC1=O

| bond | radicals formed | bond dissociation enthalpy (eV) |
| --- | --- | --- |
| C-C | C#CN1C[CH]CC1=O + [CH3] | 3.831 |
| C-H | C#CN1[CH]C(C)CC1=O + [H] | 4.109 |
| C-H | C#CN1CC(C)[CH]C1=O + [H] | 4.125 |
| C-H | C#CN1C[C](C)CC1=O + [H] | 4.177 |
| C-H | C#CN1CC([CH2])CC1=O + [H] | 4.419 |
| C-H | [C]#CN1CC(C)CC1=O + [H] | 5.319 |
| C-N | [C]#C + CC1C[N]C(=O)C1 | 5.361 |

[N-]=[N+]=NCC[SiH3]

| bond | radicals formed | bond dissociation enthalpy (eV) |
| --- | --- | --- |
| C-N | [N]=[N+]=[N-] + [CH2]C[SiH3] | 3.041 |
| C-C | [CH2]N=[N+]=[N-] + [CH2][SiH3] | 3.411 |
| C-Si | [CH2]CN=[N+]=[N-] + [SiH3] | 3.760 |
| C-H | [N-]=[N+]=N[CH]C[SiH3] + [H] | 3.885 |
| Si-H | [N-]=[N+]=NCC[SiH2] + [H] | 4.011 |
| C-H | [N-]=[N+]=NC[CH][SiH3] + [H] | 4.283 |

N#Cc1cnc(N)nc1

| bond | radicals formed | bond dissociation enthalpy (eV) |
| --- | --- | --- |
| N-H | N#Cc1cnc([NH])nc1 + [H] | 4.624 |
| C-H | N#Cc1[c]nc(N)nc1 + [H] | 4.673 |
| C-N | N#Cc1cn[c]nc1 + [NH2] | 4.976 |
| C-C | [C]#N + Nc1nc[c]cn1 | 5.908 |

CB(C)CS(C)=O

| bond | radicals formed | bond dissociation enthalpy (eV) |
| --- | --- | --- |
| C-S | [CH2]B(C)C + C[S]=O | 2.123 |
| C-S | CB(C)C[S]=O + [CH3] | 2.329 |
| C-H | CB(C)[CH]S(C)=O + [H] | 3.979 |
| C-H | [CH2]B(C)CS(C)=O + [H] | 4.165 |
| C-H | [CH2]S(=O)CB(C)C + [H] | 4.362 |
| C-B | [CH3] + C[B]CS(C)=O | 4.481 |
| C-B | C[B]C + [CH2]S(C)=O | 4.487 |

COn1ccc(=O)cc1

| bond | radicals formed | bond dissociation enthalpy (eV) |
| --- | --- | --- |
| N-O | C[O] + O=C1C=C[N]C=C1 | 1.816 |
| C-O | [CH3] + [O]n1ccc(=O)cc1 | 2.318 |
| C-H | [CH2]On1ccc(=O)cc1 + [H] | 4.318 |
| C-H | COn1[c]cc(=O)cc1 + [H] | 4.899 |
| C-H | COn1c[c]c(=O)cc1 + [H] | 5.022 |